# Computed enthalpies of isomers of C12H13F3 (isolated molecules, 298.15 K, ±1 kJ/mol)

isomer,ΔH relative to the lowest isomer listed (kJ/mol)
C[C@H]1CC[C@@H]1c1ccc(C(F)(F)F)cc1,0.0
C[C@H]1CC[C@H]1c1ccc(C(F)(F)F)cc1,5.5